# Geometry, calculated (gas phase, Å, at the energy minimum)

22
C6H9F3O4
H -3.45 -1.97 0.47
C 0.31 -0.53 0.46
H -0.40 1.07 2.44
F 1.90 1.16 -2.99
H -3.52 -1.71 -1.29
O 0.53 1.18 2.19
H 2.04 -0.02 1.61
O 2.02 0.33 -0.93
C 2.51 1.22 -1.80
H 0.38 1.46 -0.37
H 0.69 -1.51 0.17
H 0.06 0.17 -1.57
O -1.78 -0.37 1.65
F 2.38 2.48 -1.37
F 3.79 0.97 -1.98
H 0.78 -0.85 2.53
C 0.61 0.44 -0.67
C 0.97 -0.09 1.77
H -3.66 -0.33 -0.16
C -1.18 -0.66 0.65
C -3.20 -1.30 -0.34
O -1.78 -1.15 -0.45

Structure: COC(=O)[C@H](CO)COC(F)(F)F